# Computed bond strengths (isolated molecules, 298.15 K, some bonds left out, ±2 kJ/mol)

## CC(C)(C)c1cc(F)c(Br)o1

bond	radicals formed	bond dissociation enthalpy (kJ/mol)
C-C	[CH3] + C[C](C)c1cc(F)c(Br)o1	303
C-C	C[C](C)C + Fc1c[c]oc1Br	464
C-F	CC(C)(C)c1c[c]c(Br)o1 + [F]	533
C-Br	CC(C)(C)c1cc(F)[c]o1 + [Br]	365
C-H	[CH2]C(C)(C)c1cc(F)c(Br)o1 + [H]	431
C-H	CC(C)(C)c1[c]c(F)c(Br)o1 + [H]	506

## CC(C)(C)c1cc(F)oc1C(F)(F)F

bond	radicals formed	bond dissociation enthalpy (kJ/mol)
C-C	[CH3] + C[C](C)c1cc(F)oc1C(F)(F)F	318
C-C	C[C](C)C + Fc1c[c]c(C(F)(F)F)o1	443
C-F	CC(C)(C)c1c[c]oc1C(F)(F)F + [F]	546
C-C	CC(C)(C)c1[c]oc(F)c1 + F[C](F)F	472
C-F	CC(C)(C)c1cc(F)oc1[C](F)F + [F]	493
C-H	[CH2]C(C)(C)c1cc(F)oc1C(F)(F)F + [H]	427
C-H	CC(C)(C)c1[c]c(F)oc1C(F)(F)F + [H]	508

## CC(C)(C)c1cc(O)oc1S(C)(=O)=O

bond	radicals formed	bond dissociation enthalpy (kJ/mol)
C-C	[CH3] + C[C](C)c1cc(O)oc1S(C)(=O)=O	325
C-C	C[C](C)C + CS(=O)(=O)c1[c]cc(O)o1	449
C-O	CC(C)(C)c1c[c]oc1S(C)(=O)=O + [OH]	499
C-S	CC(C)(C)c1cc(O)oc1[S](=O)=O + [CH3]	302
C-H	[CH2]C(C)(C)c1cc(O)oc1S(C)(=O)=O + [H]	429
C-H	CC(C)(C)c1[c]c(O)oc1S(C)(=O)=O + [H]	506
O-H	CC(C)(C)c1cc([O])oc1S(C)(=O)=O + [H]	290
C-H	[CH2]S(=O)(=O)c1oc(O)cc1C(C)(C)C + [H]	432

## CC(C)(C)c1cc(S)oc1N

bond	radicals formed	bond dissociation enthalpy (kJ/mol)
C-C	[CH3] + C[C](C)c1cc(S)oc1N	321
C-C	C[C](C)C + Nc1[c]cc(S)o1	444
C-S	CC(C)(C)c1c[c]oc1N + [SH]	403
C-N	CC(C)(C)c1[c]oc(S)c1 + [NH2]	457
C-H	[CH2]C(C)(C)c1cc(S)oc1N + [H]	421
C-H	CC(C)(C)c1[c]c(S)oc1N + [H]	499
S-H	CC(C)(C)c1cc([S])oc1N + [H]	279
N-H	CC(C)(C)c1cc(S)oc1[NH] + [H]	326